# Geometry of Oc1cccc(/C=C\c2ccncc2)c1, C13H11NO, computed (isolated molecules, Å, at the energy minimum)

26
Oc1cccc(/C=C\c2ccncc2)c1 C13H11NO
O 0.868 -3.264 0.401
C -0.204 -2.451 0.616
C -1.465 -3.042 0.603
C -2.583 -2.255 0.836
C -2.455 -0.891 1.073
C -1.194 -0.293 1.061
C -1.078 1.153 1.315
C -0.238 2.030 0.742
C 0.702 1.785 -0.364
C 1.958 2.392 -0.364
C 2.827 2.163 -1.424
N 2.530 1.399 -2.477
C 1.314 0.842 -2.485
C 0.379 1.001 -1.473
C -0.066 -1.090 0.849
H 1.667 -2.732 0.391
H -1.546 -4.104 0.420
H -3.563 -2.711 0.836
H -3.332 -0.285 1.257
H -1.753 1.542 2.069
H -0.248 3.046 1.118
H 2.260 3.028 0.457
H 3.809 2.618 -1.429
H 1.076 0.238 -3.352
H -0.587 0.524 -1.547
H 0.921 -0.645 0.871

Rotational constants (GHz): 1.092, 0.399, 0.330